One bond to hydrogen stretched or pressed, calculated positions (Å) and forces (eV/Å, ±0.009). Atoms in the order of the SMILES, hydrogens last

| molecule | bond | relaxed length (Å) | length (Å) | force on H, away from its neighbour (eV/Å) | energy above the relaxed shape (eV) |
| --- | --- | --- | --- | --- | --- |
| CN(C)CC(=O)C[C@H](O)c1ccc(Cl)cc1 | C12–H30 | 1.080 | 1.297 | -4.236 | 0.560 |

## CN(C)CC(=O)C[C@H](O)c1ccc(Cl)cc1

| atom | x (Å) | y (Å) | z (Å) | Fx (eV/Å) | Fy (eV/Å) | Fz (eV/Å) |
| --- | --- | --- | --- | --- | --- | --- |
| C1 | 1.299 | 1.448 | -0.165 | -0.010 | 0.011 | 0.016 |
| N2 | 0.627 | 1.039 | -1.395 | -0.002 | -0.008 | -0.010 |
| C3 | 0.602 | 2.146 | -2.344 | -0.041 | 0.013 | 0.000 |
| C4 | 1.288 | -0.120 | -1.992 | -0.019 | -0.021 | 0.013 |
| C5 | 1.098 | -1.374 | -1.144 | 0.025 | 0.022 | 0.007 |
| O6 | 2.037 | -1.831 | -0.527 | 0.002 | -0.007 | 0.001 |
| C7 | -0.254 | -2.059 | -1.127 | -0.011 | -0.024 | -0.004 |
| C8 | -1.414 | -1.277 | -0.486 | -0.004 | -0.008 | 0.007 |
| O9 | -1.845 | -0.220 | -1.310 | -0.012 | -0.011 | 0.011 |
| C10 | -1.114 | -0.803 | 0.928 | 0.014 | 0.023 | 0.035 |
| C11 | -0.268 | -1.509 | 1.784 | 0.130 | -0.116 | 0.131 |
| C12 | -0.006 | -1.051 | 3.072 | 2.348 | -1.967 | 2.229 |
| C13 | -0.596 | 0.127 | 3.505 | 0.156 | -0.073 | 0.240 |
| Cl14 | -0.260 | 0.717 | 5.099 | -0.017 | 0.009 | -0.008 |
| C15 | -1.450 | 0.842 | 2.678 | -0.017 | -0.002 | -0.055 |
| C16 | -1.705 | 0.370 | 1.396 | -0.033 | 0.028 | -0.020 |
| H17 | 1.334 | 0.621 | 0.541 | 0.000 | 0.003 | -0.002 |
| H18 | 0.742 | 2.264 | 0.291 | 0.007 | -0.003 | -0.007 |
| H19 | 2.325 | 1.783 | -0.364 | 0.005 | -0.007 | 0.000 |
| H20 | 0.087 | 2.992 | -1.893 | 0.013 | -0.011 | -0.007 |
| H21 | 1.613 | 2.465 | -2.627 | 0.030 | 0.000 | -0.008 |
| H22 | 0.064 | 1.848 | -3.242 | 0.002 | 0.001 | 0.011 |
| H23 | 2.366 | 0.040 | -2.108 | 0.001 | 0.007 | 0.000 |
| H24 | 0.843 | -0.293 | -2.974 | -0.001 | 0.004 | -0.001 |
| H25 | -0.114 | -3.013 | -0.621 | -0.002 | 0.013 | -0.005 |
| H26 | -0.557 | -2.260 | -2.157 | 0.003 | 0.002 | -0.007 |
| H27 | -2.257 | -1.971 | -0.441 | 0.001 | 0.002 | 0.001 |
| H28 | -1.095 | 0.411 | -1.329 | 0.013 | 0.011 | -0.007 |
| H29 | 0.220 | -2.414 | 1.453 | 0.003 | -0.012 | -0.016 |
| H30 | 0.791 | -1.704 | 3.859 | -2.605 | 2.152 | -2.555 |
| H31 | -1.905 | 1.756 | 3.033 | 0.014 | -0.032 | 0.006 |
| H32 | -2.363 | 0.922 | 0.741 | 0.003 | -0.004 | 0.005 |